**Calculated tautomers (isolated molecules, 298.15 K, ±0.5 kcal/mol)**

| tautomer A | tautomer B | ΔH (A to B) (kcal/mol) | ΔG (A to B) (kcal/mol) |
| --- | --- | --- | --- |
| O=C1CC(O)CCN1[N+](=O)[O-] | O=[N+]([O-])N1CCC(O)C=C1O | 12.6 | 12.7 |
| O=C1CC(S)CCN1Br | OC1=CC(S)CCN1Br | 18.9 | 19.1 |
| O=C1CC(S)CCN1Cc1ccccc1 | OC1=CC(S)CCN1Cc1ccccc1 | 22.9 | 22.5 |
| O=C1CC(S)CCN1Cl | OC1=CC(S)CCN1Cl | 16.6 | 17.0 |
| O=C1CC(S)CCN1F | OC1=CC(S)CCN1F | 13.5 | 13.6 |
| O=C1CC(S)CCN1O | OC1=CC(S)CCN1O | 21.2 | 21.5 |
| O=C1CC(S)CCN1[N+](=O)[O-] | O=[N+]([O-])N1CCC(S)C=C1O | 11.8 | 12.4 |
| O=C1CC(S)CCN1c1ccccc1 | OC1=CC(S)CCN1c1ccccc1 | 20.2 | 20.2 |
| O=C1CC([N+](=O)[O-])CCN1Br | O=C1CC(=[N+]([O-])O)CCN1Br | 11.7 | 11.0 |
| O=C1CC([N+](=O)[O-])CCN1Br | O=[N+]([O-])C1C=C(O)N(Br)CC1 | 18.1 | 18.0 |
| O=C1CC([N+](=O)[O-])CCN1Br | [O-][N+](O)=C1C=C(O)N(Br)CC1 | 23.5 | 23.3 |
| O=C1CC([N+](=O)[O-])CCN1C1CC1 | O=[N+]([O-])C1C=C(O)N(C2CC2)CC1 | 18.4 | 18.7 |
| O=C1CC([N+](=O)[O-])CCN1C1CC1 | [O-][N+](O)=C1C=C(O)N(C2CC2)CC1 | 24.0 | 24.1 |
| O=C1CC([N+](=O)[O-])CCN1C1CC1 | O=C1CC(=[N+]([O-])O)CCN1C1CC1 | 10.4 | 10.2 |
| O=C1CC([N+](=O)[O-])CCN1F | [O-][N+](O)=C1C=C(O)N(F)CC1 | 19.4 | 19.0 |
| O=C1CC([N+](=O)[O-])CCN1F | O=C1CC(=[N+]([O-])O)CCN1F | 11.7 | 11.1 |
| O=C1CC([N+](=O)[O-])CCN1F | O=[N+]([O-])C1C=C(O)N(F)CC1 | 13.2 | 13.0 |
| O=C1CC([N+](=O)[O-])CCN1c1ccccc1 | O=[N+]([O-])C1C=C(O)N(c2ccccc2)CC1 | 17.6 | 17.6 |
| O=C1CC([N+](=O)[O-])CCN1c1ccccc1 | [O-][N+](O)=C1C=C(O)N(c2ccccc2)CC1 | 23.4 | 23.2 |
| O=C1CC([N+](=O)[O-])CCN1c1ccccc1 | O=C1CC(=[N+]([O-])O)CCN1c1ccccc1 | 10.4 | 10.0 |